Calculated conformers (gas phase, atoms numbered as in the SMILES, hydrogens last, ±0.1 kcal/mol)

**Nc1ccc(S)nc1**

conformer  shape                                 relative energy (kcal/mol)
1          H9-N1-C2-C3 -30°; C4-C5-S6-H13 -180°  0.00
2          H9-N1-C2-C3 -31°; C4-C5-S6-H13 0°     0.93

**O=C(O)c1ccc(Br)nc1**

conformer  shape                                relative energy (kcal/mol)
1          O1-C2-O3-H11 0°; O1-C2-C4-C5 0°      0.00
2          O1-C2-O3-H11 0°; O1-C2-C4-C5 180°    0.30
3          O1-C2-O3-H11 -173°; O1-C2-C4-C5 16°  6.55
4          O1-C2-O3-H11 172°; O1-C2-C4-C5 158°  7.40

**O=C(O)c1ccc(C(F)(F)F)cn1**

conformer  shape                                                                                 relative energy (kcal/mol)
1          O1-C2-O3-H14 -180°; O1-C2-C4-C5 0°; C6-C7-C8-F9 56°; hydrogen bond O3-H···N13 2.00 Å  0.00
2          O1-C2-O3-H14 0°; O1-C2-C4-C5 0°; C6-C7-C8-F9 -179°                                    3.12
3          O1-C2-O3-H14 0°; O1-C2-C4-C5 -179°; C6-C7-C8-F9 25°                                   4.49